# Isomers of C11H19ClF2O2, computed (gas phase, 298.15 K, ±1.1 kJ/mol)

isomer: relative enthalpy (kJ/mol)
CO[C@@]1([C@@H](C)CO)[C@@H](C(F)F)CCC[C@@H]1Cl: 12
CO[C@@]1([C@@H](C)CO)[C@H](Cl)CCC[C@H]1C(F)F: 7
CO[C@@]1([C@H](C)CO)[C@@H](Cl)CCC[C@H]1C(F)F: 5
CO[C@]1([C@@H](C)CO)[C@@H](C(F)F)CCC[C@@H]1Cl: 0